Enthalpies of homolysis of NC(=O)c1cscc1CO, computed (isolated molecules, 298.15 K, ±0.5 kcal/mol):

bond	radicals formed	enthalpy of homolysis (kcal/mol)
C-H	NC(=O)c1cs[c]c1CO + hydrogen atom, [H]	118.3
C-H	NC(=O)c1[c]scc1CO + hydrogen atom, [H]	116.8
N-H	[NH]C(=O)c1cscc1CO + hydrogen atom, [H]	111.5
O-H	NC(=O)c1cscc1C[O] + hydrogen atom, [H]	107.6
C-C	N[C]=O + OCc1[c]csc1	107.4
C-C	NC(=O)c1[c]csc1 + [CH2]O	104.4
C-N	amino radical, [NH2] + O=[C]c1cscc1CO	100.0
C-O	[CH2]c1cscc1C(N)=O + hydroxyl radical, [OH]	86.2
C-H	NC(=O)c1cscc1[CH]O + hydrogen atom, [H]	83.2